**Electron affinities of radicals (calculated, gas phase, 298.15 K, from a machine-learned potential, ±0.5 kcal/mol)**

radical,anion,electron affinity (kcal/mol)
CS[CH]C(=O)CCO,CS[CH-]C(=O)CCO,51.3
CSCC(=O)[CH]CO,CSCC(=O)[CH-]CO,53.8
O=C([CH]CO)CC1CO1,O=C([CH-]CO)CC1CO1,54.8
O=C([CH]C1CO1)CCO,O=C([CH-]C1CO1)CCO,57.5
O=C([CH]CO)CCO,O=C([CH-]CO)CCO,59.4
CSCC(=O)CC[O],CSCC(=O)CC[O-],59.4
[O]CCC(=O)CC1CO1,O=C(CC[O-])CC1CO1,59.8
[O]CCC(=O)CCO,O=C(CC[O-])CCO,68.5